Calculated effects of one substituent (isolated molecules, 298.15 K, machine-learned potential, ±0.02 eV)

**Bond dissociation enthalpy**

substituent: molecule; product; bond dissociation enthalpy (eV)
- methylthio: COC(O)(CSC)c1ccc(C)cc1; [CH3] + CSCC([O])(O)c1ccc(C)cc1; 3.684
- acetyl: COC(O)(CC(C)=O)c1ccc(C)cc1; [CH3] + CC(=O)CC([O])(O)c1ccc(C)cc1; 3.767
- hydroxymethyl: COC(O)(CCO)c1ccc(C)cc1; [CH3] + Cc1ccc(C([O])(O)CCO)cc1; 3.718
- trifluoromethyl: COC(O)(CC(F)(F)F)c1ccc(C)cc1; [CH3] + Cc1ccc(C([O])(O)CC(F)(F)F)cc1; 3.733
- H: COC(C)(O)c1ccc(C)cc1; [CH3] + Cc1ccc(C(C)([O])O)cc1; 3.653

**Deprotonation enthalpy**

substituent: molecule; product; deprotonation enthalpy (eV)
- hydroxymethyl: O=[N+]([O-])CCc1cccc(CO)c1; O=[N+]([O-])[CH-]Cc1cccc(CO)c1; 15.136
- dimethylamino: CN(C)c1cccc(CC[N+](=O)[O-])c1; CN(C)c1cccc(C[CH-][N+](=O)[O-])c1; 15.270
- acetoxy: CC(=O)Oc1cccc(CC[N+](=O)[O-])c1; CC(=O)Oc1cccc(C[CH-][N+](=O)[O-])c1; 15.175
- trifluoromethyl: O=[N+]([O-])CCc1cccc(C(F)(F)F)c1; O=[N+]([O-])[CH-]Cc1cccc(C(F)(F)F)c1; 15.015
- phenyl: O=[N+]([O-])CCc1cccc(-c2ccccc2)c1; O=[N+]([O-])[CH-]Cc1cccc(-c2ccccc2)c1; 15.195

**Oxime formation with NO**

substituent: molecule; product; reaction enthalpy (eV)
- mercapto: O=C1CCCCC1S; ON=C1CCCCC1S + O; -0.477
- dimethylamino: CN(C)C1CCCCC1=O; CN(C)C1CCCCC1=NO + O; -0.371
- carbamoyl: NC(=O)C1CCCCC1=O; NC(=O)C1CCCCC1=NO + O; -0.486
- ethynyl: C#CC1CCCCC1=O; C#CC1CCCCC1=NO + O; -0.489
- cyano: N#CC1CCCCC1=O; N#CC1CCCCC1=NO + O; -0.517